Relaxed molecules, calculated positions (pm). Atoms in the order of the SMILES, hydrogens last

20
C5H9NO5
N 146.9 -172.1 226.7
C 58.7 -161.4 125.3
O -12.2 -255.3 91.0
C 53.9 -27.8 54.6
C -86.2 0.7 2.3
O -127.9 -97.3 -91.8
C -94.9 135.4 -68.6
O -71.5 238.3 23.3
C 3.8 147.0 -184.5
O 74.0 244.2 -196.2
O 6.0 46.0 -270.7
H 203.7 -94.9 255.4
H 156.0 -260.6 273.1
H 85.2 53.3 120.2
H 124.1 -32.8 -29.0
H -156.1 3.9 86.3
H -107.4 -182.9 -50.1
H -195.5 142.8 -111.5
H -11.2 299.4 -21.4
H -49.2 -26.1 -234.4

SMILES: NC(=O)C[C@H](O)[C@@H](O)C(=O)O

24
C10H11NO2
N 217.3 191.6 260.5
C 225.5 169.1 128.8
C 186.0 54.2 66.5
C 128.6 -54.3 140.7
O 113.4 -54.3 263.4
C 86.5 -179.6 65.1
O 59.7 -159.8 -72.1
C -55.6 -93.6 -103.6
C -81.2 -79.4 -240.0
C -195.5 -13.7 -282.4
C -285.5 38.5 -189.6
C -259.2 24.0 -54.2
C -144.4 -41.8 -9.9
H 245.2 279.4 299.4
H 178.4 118.0 318.0
H 266.8 250.2 70.2
H 196.0 46.2 -40.4
H 1.6 -224.2 117.1
H 169.7 -249.9 68.7
H -10.5 -120.8 -310.5
H -214.6 -3.2 -388.2
H -374.5 89.8 -222.7
H -327.8 64.2 19.0
H -126.2 -50.5 96.1

SMILES: N/C=C\C(=O)COc1ccccc1

15
C6H6N2O
O 134.3 -247.7 39.1
N 226.0 -142.9 42.8
C 172.7 -27.6 25.7
C 34.1 14.8 3.3
C -78.2 -68.0 -4.4
C -202.5 -9.8 -26.2
N -223.3 121.2 -40.6
C -115.7 199.9 -33.1
C 12.7 152.2 -11.7
H 190.7 -324.1 53.5
H 246.5 51.6 28.9
H -69.7 -174.7 6.3
H -290.5 -72.5 -32.4
H -133.1 306.1 -44.8
H 95.7 221.4 -6.4

SMILES: O/N=C\c1ccncc1

26
C9H10F3NO3
N 283.1 -341.8 89.4
C 180.0 -253.0 59.9
C 157.7 -210.8 -71.4
C 58.7 -117.8 -99.5
C -20.3 -64.6 2.3
C -123.5 40.8 -30.3
O -219.6 41.2 71.7
O -183.3 19.6 -155.8
C -55.3 176.4 -39.7
O -159.2 274.8 -53.5
C -117.6 401.8 -52.7
F -222.8 480.2 -67.7
F -56.5 435.2 61.6
F -31.1 427.9 -151.2
C 2.3 -106.1 133.3
C 101.0 -199.4 161.9
H 310.3 -401.4 13.2
H 270.6 -393.9 174.6
H 218.2 -251.2 -151.4
H 41.9 -86.7 -201.6
H -276.6 117.1 55.5
H -227.9 -65.5 -151.2
H 10.5 179.4 -126.3
H 0.6 194.8 51.9
H -58.5 -65.9 213.0
H 117.2 -231.1 264.1

SMILES: Nc1ccc(C(O)(O)COC(F)(F)F)cc1